Distorted molecules, computed positions (pm) and forces (nN, ±0.014). Atoms in the order of the SMILES, hydrogens last

ClCc1cnco1:

Energy above the relaxed shape: 1022 zJ

atom	x (pm)	y (pm)	z (pm)	Fx (nN)	Fy (nN)	Fz (nN)
Cl1	-72.8	-269.5	17.8	0.296	0.002	-0.337
C2	-26.4	-137.3	-98.4	-7.865	6.923	18.486
C3	-3.1	-5.3	-8.9	11.287	-21.537	-0.849
C4	-67.6	94.4	-7.3	14.848	8.747	11.611
N5	-13.9	201.0	83.0	3.766	-4.415	-0.951
C6	90.6	133.9	118.6	7.555	-0.783	8.365
O7	112.5	-6.2	98.0	-6.517	5.806	-6.763
H8	49.8	-164.6	-135.8	15.469	-5.501	-9.132
H9	-110.1	-119.7	-142.3	-7.372	1.523	-6.014
H10	-141.9	123.9	-31.9	-25.824	8.535	-10.811
H11	192.9	154.3	195.8	-5.644	0.698	-3.606

O=C(O)CCOC(=O)OCc1ccccc1:

Energy above the relaxed shape: 1612 zJ

atom	x (pm)	y (pm)	z (pm)	Fx (nN)	Fy (nN)	Fz (nN)
O1	-422.6	-203.7	180.8	-15.236	21.975	14.024
C2	-366.0	-279.7	133.8	19.464	-20.432	-12.904
O3	-423.3	-374.5	53.0	-4.728	1.798	1.211
C4	-200.9	-300.1	143.2	-7.206	-4.342	-3.309
C5	-122.3	-184.8	166.2	-14.272	9.292	3.982
O6	-133.0	-87.9	57.9	-6.860	-10.604	-3.419
C7	-71.9	14.7	58.8	12.063	14.313	8.826
O8	7.2	42.9	163.7	-4.937	-1.014	-7.625
O9	-91.7	111.5	-41.7	-6.415	-13.452	2.724
C10	-16.9	221.0	-37.0	4.864	-2.704	6.630
C11	112.2	183.9	-92.0	6.474	3.776	4.715
C12	216.7	187.0	8.8	5.393	-1.933	-2.535
C13	378.3	166.4	-33.5	-15.105	1.914	-5.255
C14	389.4	163.3	-178.9	-18.716	-0.870	11.474
C15	277.1	140.8	-261.5	-0.112	5.901	-6.002
C16	141.5	188.1	-227.6	5.290	-4.352	0.068
H17	-522.9	-339.6	68.7	4.497	-2.727	-1.640
H18	-177.6	-349.8	52.5	0.531	-0.435	-2.102
H19	-190.0	-384.0	210.4	0.601	0.582	1.479
H20	-34.1	-209.7	188.1	11.541	-1.449	2.924
H21	-194.1	-126.7	263.3	4.687	-2.164	-3.938
H22	-61.2	264.8	-106.9	-5.800	8.627	-8.582
H23	-35.7	259.4	61.7	1.942	1.639	0.413
H24	181.9	200.2	115.6	1.277	-0.567	-2.263
H25	437.5	171.0	48.3	3.989	0.304	2.730
H26	474.9	155.1	-199.1	19.313	-1.957	-7.058
H27	309.1	150.5	-384.1	-1.840	-1.003	5.586
H28	71.6	204.0	-307.0	-0.701	-0.114	-0.150